Electron affinities of radicals (calculated, isolated molecules, 298.15 K, ±0.02 eV)

radical: anion, electron affinity (eV)
O=CC1C[N]C1: O=CC1C[N-]C1, 1.084
Cc1cc(C[NH])no1: Cc1cc(C[NH-])no1, 1.108
CSC1CC[C](C#N)O1: CSC1CC[C-](C#N)O1, 1.210
O=C[C]1CNC1: O=C[C-]1CNC1, 1.704
COC1=CC(C[O])C1: COC1=CC(C[O-])C1, 1.866
O=C([CH]CF)ON=CO: O=C([CH-]CF)ON=CO, 2.494
C#Cc1cnc([NH])cn1: C#Cc1cnc([NH-])cn1, 2.621
COCC([O])C=CC=O: COCC([O-])C=CC=O, 2.799
[C]#CCC[SiH2]Br: [C-]#CCC[SiH2]Br, 3.153
[C]#Cc1cnc(N)cn1: [C-]#Cc1cnc(N)cn1, 3.243
[O]C=NOC(=O)CCF: O=C(CCF)ON=C[O-], 3.296
O=CC(=O)[CH]C(=O)O: O=CC(=O)[CH-]C(=O)O, 3.784
[NH]C(=O)n1cnnn1: [NH-]C(=O)n1cnnn1, 4.146
[O]C(=O)CC(=O)C=O: O=CC(=O)CC(=O)[O-], 4.217